A distorted molecule: computed positions (pm) and forces (nN, ±0.014); atoms in the order of the SMILES, hydrogens last

## CC(=O)O[C@@H](N)C(=O)NC[SiH3]

Energy above the relaxed shape: 472 zJ

{"atoms": ["C", "C", "O", "O", "C", "N", "C", "O", "N", "C", "Si", "H", "H", "H", "H", "H", "H", "H", "H", "H", "H", "H", "H"],
 "positions": [[63.2, -67.8, -341.2], [27.0, -6.0, -212.2], [-79.4, 4.0, -167.3], [142.7, 47.8, -151.5], [113.1, 115.5, -24.5], [34.7, 225.5, -22.6], [78.1, 0.4, 64.5], [113.6, -116.0, 56.7], [11.8, 44.7, 176.7], [-37.5, -64.3, 260.6], [-197.1, -115.4, 214.5], [128.5, -26.3, -398.8], [130.4, -170.3, -297.7], [-15.7, -104.4, -387.7], [218.5, 140.7, -3.2], [75.7, 310.0, -70.1], [-66.5, 200.8, -64.2], [-30.0, 139.1, 170.7], [-38.4, -11.7, 368.4], [39.4, -125.8, 282.3], [-242.5, -221.9, 322.5], [-294.8, -13.5, 215.3], [-200.2, -176.9, 92.0]],
 "forces": [[2.799, -8.16, 10.546], [8.278, 2.019, -2.007], [-5.858, 0.288, 2.86], [-3.196, -0.036, -2.279], [6.235, -4.179, -2.517], [-6.759, 3.446, -2.801], [-1.331, 0.598, 4.321], [0.12, 0.901, -1.477], [0.168, -0.098, -2.2], [0.938, 9.22, 6.143], [-3.879, -4.46, 3.875], [6.023, 4.992, -5.09], [-3.126, 4.221, -2.111], [-5.741, -2.439, -3.392], [-0.821, 0.361, 0.842], [-1.131, -2.446, 1.08], [4.932, 1.571, 1.839], [0.477, -1.798, 0.503], [-1.141, -1.67, -2.967], [3.601, -4.204, -0.194], [0.501, 1.507, -1.556], [-1.105, 1.969, 0.121], [0.015, -1.6, -3.536]]}